## Isomers (computed, gas phase, 298.15 K, ±3 kJ/mol)

### C13H11ClF3N5O

isomer,enthalpy above the lowest of these (kJ/mol)
N#C[C@H](c1[nH]ncc1OC(F)(F)F)[C@@H]1CCc2[nH]cnc2[C@@H]1Cl,0.0
O[C@]1(C(F)(F)F)CCC[C@@H]1/N=N/c1nc(Cl)cc2ccnnc12,159.5

### C10H12O3

isomer,enthalpy above the lowest of these (kJ/mol)
COCCC(=O)Oc1ccccc1,44.6
COCC(=O)c1cccc(OC)c1,114.5
COc1cccc(C(=O)CCO)c1,51.8
COCC(=O)c1cccc(CO)c1,91.1
O=C(CCCO)Oc1ccccc1,0.0
O=C(CCO)c1cccc(CO)c1,29.4